Computed conformers (isolated molecules, atoms numbered as in the SMILES, hydrogens last, ±0.004 eV)

C[C@H](CO)O[C@]1(C)C[C@H]1/N=C\N1C[C@@H]2N[C@@H](CO)[C@@H]21:

{"conformer": "1", "shape": "C1-C2-C3-O4 59°; C2-C3-O4-H26 179°; C1-C2-O5-C6 -111°; C2-O5-C6-C7 73°; C8-C9-N10-C11 178°; hydrogen bond O18-H···N15 2.23 Å", "delta_e_ev": 0.000}
{"conformer": "2", "shape": "C1-C2-C3-O4 64°; C2-C3-O4-H26 73°; C1-C2-O5-C6 -133°; C2-O5-C6-C7 -72°; C8-C9-N10-C11 -174°; hydrogen bond O18-H···N15 2.26 Å", "delta_e_ev": 0.013}
{"conformer": "3", "shape": "C1-C2-C3-O4 -178°; C2-C3-O4-H26 54°; C1-C2-O5-C6 -101°; C2-O5-C6-C7 76°; C8-C9-N10-C11 -179°", "delta_e_ev": 0.034}
{"conformer": "4", "shape": "C1-C2-C3-O4 -53°; C2-C3-O4-H26 -128°; C1-C2-O5-C6 76°; C2-O5-C6-C7 -62°; C8-C9-N10-C11 -169°; hydrogen bond O18-H···N15 2.27 Å", "delta_e_ev": 0.071}
{"conformer": "5", "shape": "C1-C2-C3-O4 -53°; C2-C3-O4-H26 -173°; C1-C2-O5-C6 -109°; C2-O5-C6-C7 71°; C8-C9-N10-C11 -75°; hydrogen bond O18-H···N15 2.23 Å", "delta_e_ev": 0.178}

CN(Cc1ccncc1)[N+](=O)[O-]:

{"conformer": "1", "shape": "C1-N2-C3-C4 -64°; N2-C3-C4-C5 -86°; C1-N2-N10-O11 -16°", "delta_e_ev": 0.000}
{"conformer": "2", "shape": "C1-N2-C3-C4 71°; N2-C3-C4-C5 -133°; C1-N2-N10-O11 166°", "delta_e_ev": 0.025}
{"conformer": "3", "shape": "C1-N2-C3-C4 -69°; N2-C3-C4-C5 129°; C1-N2-N10-O11 -165°", "delta_e_ev": 0.026}
{"conformer": "4", "shape": "C1-N2-C3-C4 -135°; N2-C3-C4-C5 30°; C1-N2-N10-O11 -163°", "delta_e_ev": 0.059}